Calculated acidities (gas phase, 298.15 K, machine-learned potential, ±2 kJ/mol)

O=[N+]([O-])CNc1cccc(S)c1

| ion formed | atom | deprotonation enthalpy (kJ/mol) |
| --- | --- | --- |
| O=[N+]([O-])CNc1cccc([S-])c1 | S | 1401 |
| O=[N+]([O-])C[N-]c1cccc(S)c1 | N | 1445 |
| O=[N+]([O-])[CH-]Nc1cccc(S)c1 | C | 1445 |

COC(O)=CC(=O)CBr

| ion formed | atom | deprotonation enthalpy (kJ/mol) |
| --- | --- | --- |
| COC([O-])=CC(=O)CBr | O | 1381 |

CC#CC(C)C#N

| ion formed | atom | deprotonation enthalpy (kJ/mol) |
| --- | --- | --- |
| CC#C[C-](C)C#N | C | 1498 |

CC(=O)OC1C(=O)NC1CN

| ion formed | atom | deprotonation enthalpy (kJ/mol) |
| --- | --- | --- |
| CC(=O)OC1C(=O)[N-]C1CN | N | 1455 |
| [CH2-]C(=O)OC1C(=O)NC1CN | C | 1498 |
| CC(=O)O[C-]1C(=O)NC1CN | C | 1533 |
| CC(=O)OC1C(=O)NC1C[NH-] | N | 1592 |

N#CNNc1cnno1

| ion formed | atom | deprotonation enthalpy (kJ/mol) |
| --- | --- | --- |
| N#C[N-]Nc1cnno1 | N | 1360 |
| N#CN[N-]c1cnno1 | N | 1360 |

CCc1cc(C)ccc1C(N)=O

| ion formed | atom | deprotonation enthalpy (kJ/mol) |
| --- | --- | --- |
| CCc1cc(C)ccc1C([NH-])=O | N | 1487 |